Bond lengths and angles, calculated (isolated molecules, atoms numbered as in the SMILES, hydrogens last)

**CCNCc1ccc(C(=O)O)cc1OC(F)(F)F**

bond: length (Å)
C1-C2: 1.515
C2-N3: 1.457
N3-C4: 1.453
C4-C5: 1.506
C5:C6: 1.396
C6:C7: 1.387
C7:C8: 1.392
C8-C9: 1.483
C9=O10: 1.205
C9-O11: 1.348
C8:C12: 1.392
C12:C13: 1.383
C13-O14: 1.403
O14-C15: 1.347
C15-F16: 1.335
C15-F17: 1.319
C15-F18: 1.333
C13:C5: 1.393
C1-H19: 1.088
C1-H20: 1.091
C1-H21: 1.088
C2-H22: 1.099
C2-H23: 1.092
N3-H24: 1.014
C4-H25: 1.097
C4-H26: 1.093
C6-H27: 1.080
C7-H28: 1.080
O11-H29: 0.965
C12-H30: 1.079

angle: value (degrees)
C1-C2-N3: 110.5
C2-N3-C4: 111.9
N3-C4-C5: 111.8
C4-C5-C6: 121.5
C4-C5-C13: 121.3
C6-C5-C13: 117.3
C5-C6-C7: 121.1
C6-C7-C8: 120.2
C7-C8-C9: 118.4
C7-C8-C12: 119.9
C9-C8-C12: 121.7
C8-C9-O10: 124.6
C8-C9-O11: 112.8
O10-C9-O11: 122.5

**CC(=O)C/C=C/[C@@H](C=O)CF**

bond: length (Å)
C1-C2: 1.506
C2=O3: 1.210
C2-C4: 1.520
C4-C5: 1.492
C5=C6: 1.331
C6-C7: 1.502
C7-C8: 1.515
C8=O9: 1.207
C7-C10: 1.514
C10-F11: 1.387
C1-H12: 1.090
C1-H13: 1.085
C1-H14: 1.090
C4-H15: 1.095
C4-H16: 1.092
C5-H17: 1.084
C6-H18: 1.087
C7-H19: 1.094
C8-H20: 1.103
C10-H21: 1.088
C10-H22: 1.089

angle: value (degrees)
C1-C2-O3: 122.2
C1-C2-C4: 116.0
O3-C2-C4: 121.8
C2-C4-C5: 113.0
C4-C5-C6: 123.8
C5-C6-C7: 124.2
C6-C7-C8: 108.4
C6-C7-C10: 112.6
C8-C7-C10: 110.3
C7-C8-O9: 123.9
C7-C10-F11: 109.1

**CC(=O)C/C=C\[C@@H](C=O)CF**

bond: length (Å)
C1-C2: 1.505
C2=O3: 1.210
C2-C4: 1.523
C4-C5: 1.497
C5=C6: 1.333
C6-C7: 1.502
C7-C8: 1.516
C8=O9: 1.209
C7-C10: 1.514
C10-F11: 1.389
C1-H12: 1.090
C1-H13: 1.091
C1-H14: 1.085
C4-H15: 1.090
C4-H16: 1.096
C5-H17: 1.082
C6-H18: 1.085
C7-H19: 1.093
C8-H20: 1.100
C10-H21: 1.087
C10-H22: 1.089

angle: value (degrees)
C1-C2-O3: 122.1
C1-C2-C4: 115.7
O3-C2-C4: 122.1
C2-C4-C5: 115.1
C4-C5-C6: 125.4
C5-C6-C7: 126.0
C6-C7-C8: 108.5
C6-C7-C10: 112.2
C8-C7-C10: 110.5
C7-C8-O9: 123.2
C7-C10-F11: 108.9